Fish of single atoms of S, S15, calculated

Start (Å):
S 6.39 0.06 -0.10
S 4.32 1.01 0.14
S 2.43 2.07 -0.07
S 0.29 3.06 0.07
S -1.37 2.04 -0.12
S -3.14 0.51 0.13
S -4.72 -1.01 0.10
S -6.37 -2.27 -0.01
S -6.30 0.02 -0.03
S -6.43 2.26 -0.05
S -4.83 1.05 0.05
S -1.46 -2.00 0.04
S 0.39 -3.04 -0.08
S 2.29 -2.00 -0.13
S 4.39 -1.03 -0.02

Relaxed: 5 S3
Energy released: 1428 kJ/mol, ±2%

* * *

Ladder of single atoms of F and Li, Li8F8

Start (Å):
Li -0.10 1.51 0.09
Li -0.01 3.11 -0.03
Li -0.05 4.66 0.04
Li 0.10 6.20 -0.02
Li 0.05 7.77 -0.01
Li -0.04 9.44 -0.12
F 3.37 0.02 -0.04
F 3.34 1.58 -0.04
F 3.26 3.14 -0.03
F 3.27 4.69 -0.00
F 3.17 6.21 0.01
F 3.28 7.76 -0.03
F 3.23 9.27 -0.04
Li 1.54 1.74 -0.04
F 1.50 4.87 0.04
Li 1.73 7.81 -0.01

Relaxed: Li8F8
Energy released: 1373 kcal/mol, ±2%

Heated to 2200 K, 1.5 ps at each temperature: 2 Li4F4

* * *

Wheel of single atoms of S, S27

Start (Å):
S (6.35, -0.06, -0.10); S (5.79, 2.17, -0.02); S (4.66, 3.88, -0.05); S (3.22, 5.52, 0.06); S (1.06, 6.08, 0.05); S (-1.09, 6.03, 0.02); S (-3.08, 5.41, -0.12); S (-4.69, 3.91, -0.03); S (-5.70, 2.12, -0.09); S (-6.40, -0.03, 0.06); S (-5.76, -2.05, -0.00); S (-4.67, -3.86, -0.08); S (-3.05, -5.50, 0.03); S (-1.12, -5.95, 0.03); S (1.09, -6.00, 0.16); S (3.11, -5.54, 0.06); S (4.69, -3.93, 0.05); S (5.70, -1.99, 0.05); S (-4.17, -0.04, 0.10); S (-2.08, 0.03, 0.06); S (0.05, 0.03, 0.04); S (2.01, 0.02, 0.08); S (4.26, -0.01, 0.04); S (-0.10, -4.21, 0.12); S (-0.01, -2.08, -0.01); S (0.08, 2.21, 0.06); S (-0.02, 4.26, -0.07)

Relaxed: S7, S6, S4, 2 S3 and 2 S2
Energy released: 474 kcal/mol, ±2%

Heated to 2200 K, 1.5 ps at each temperature: S4, 3 S3 and 7 S2